Reaction enthalpies from bond strengths (computed, gas phase, 298.15 K, bond dissociation enthalpies in kJ/mol, ±2 kJ/mol)

C=CC(C=O)C(N)=O + chlorine (ClCl) → hydrogen chloride (Cl) + C=CC(Cl)(C=O)C(N)=O: ΔH -110.2 kJ/mol
  broken: H-C in C=CC(C=O)C(N)=O 318.6, Cl-Cl in chlorine (ClCl) 242.0
  formed: H-Cl in hydrogen chloride (Cl) 431.1, C-Cl in C=CC(Cl)(C=O)C(N)=O 239.7

OCC#CCCl + hydrogen chloride (Cl) → dichloromethane (ClCCl) + hydroxymethylacetylene (C#CCO): ΔH 46.4 kJ/mol
  broken: C-C in OCC#CCCl 502.7, Cl-H in hydrogen chloride (Cl) 431.1
  formed: C-Cl in dichloromethane (ClCCl) 329.8, C-H in hydroxymethylacetylene (C#CCO) 557.6

C#CCCCC[N+](=O)[O-] + hydrogen ([H][H]) → CCC[N+](=O)[O-] + propyne (C#CC): ΔH -41.8 kJ/mol
  broken: C-C in C#CCCCC[N+](=O)[O-] 332.9, H-H in hydrogen ([H][H]) 435.4
  formed: C-H in CCC[N+](=O)[O-] 427.2, C-H in propyne (C#CC) 382.9

COCCP + hydrogen bromide (Br) → PCBr + dimethyl ether (COC): ΔH 36.0 kJ/mol
  broken: C-C in COCCP 346.9, Br-H in hydrogen bromide (Br) 364.7
  formed: C-Br in PCBr 273.6, C-H in dimethyl ether (COC) 402.0

O=C(CF)OCBr + chloromethane (CCl) → CC(Br)OC(=O)CF + hydrogen chloride (Cl): ΔH -54.8 kJ/mol
  broken: C-H in O=C(CF)OCBr 415.6, C-Cl in chloromethane (CCl) 349.7
  formed: C-C in CC(Br)OC(=O)CF 389.0, H-Cl in hydrogen chloride (Cl) 431.1